Conformers of COP(=O)(C[C@H](O)CCl)OC, computed (isolated molecules, atoms numbered as in the SMILES, hydrogens last, ±0.4 kJ/mol)

conformer	shape	ΔE (kJ/mol)
1	C1-O2-P3-O4 37°; O2-P3-C5-C6 167°; P3-C5-C6-O7 -65°; C5-C6-O7-H18 53°; C5-C6-C8-Cl9 -65°; hydrogen bond O7-H···O4 1.94 Å	0.00
2	C1-O2-P3-O4 -54°; O2-P3-C5-C6 166°; P3-C5-C6-O7 -66°; C5-C6-O7-H18 51°; C5-C6-C8-Cl9 -67°; hydrogen bond O7-H···O4 1.94 Å	1.61
3	C1-O2-P3-O4 -56°; O2-P3-C5-C6 170°; P3-C5-C6-O7 54°; C5-C6-O7-H18 -173°; C5-C6-C8-Cl9 -179°	7.27
4	C1-O2-P3-O4 2°; O2-P3-C5-C6 93°; P3-C5-C6-O7 63°; C5-C6-O7-H18 -51°; C5-C6-C8-Cl9 -59°; hydrogen bond O7-H···O4 1.95 Å	11.01
5	C1-O2-P3-O4 36°; O2-P3-C5-C6 164°; P3-C5-C6-O7 -169°; C5-C6-O7-H18 -75°; C5-C6-C8-Cl9 65°	11.49